## Bonds broken and formed (computed, gas phase, 298.15 K, bond dissociation enthalpies in kJ/mol, machine-learned potential, ±2 kJ/mol)

O=Cc1ccc(S)cc1 + CCl -> C + O=Cc1ccc(S)cc1Cl; broken H-C in O=Cc1ccc(S)cc1 474.2, C-Cl in CCl 349.7; formed H-C in C 438.0, C-Cl in O=Cc1ccc(S)cc1Cl 398.7; ΔH 823.9 - 836.7 = -12.8 kJ/mol

Oc1ccc2ccc(C3CC3)cc2n1 + CCl -> C + Oc1ccc2ccc(C3CC3Cl)cc2n1; broken H-C in Oc1ccc2ccc(C3CC3)cc2n1 453.0, C-Cl in CCl 349.7; formed H-C in C 438.0, C-Cl in Oc1ccc2ccc(C3CC3Cl)cc2n1 381.0; ΔH 802.7 - 819.0 = -16.3 kJ/mol